# Reaction enthalpies from bond strengths (computed, isolated molecules, 298.15 K, bond dissociation enthalpies in kJ/mol, ±2 kJ/mol)

N#Cc1cnc(S)nc1 + OO (hydrogen peroxide) → Oc1cnc(S)nc1 + N#CO: ΔH -188.2 kJ/mol
  broken: C-C in N#Cc1cnc(S)nc1 559.0, O-O in OO (hydrogen peroxide) 209.5
  formed: C-O in Oc1cnc(S)nc1 464.8, C-O in N#CO 491.9